Calculated bond dissociation enthalpy by substituent (gas phase, 298.15 K, machine-learned potential, ±2 kJ/mol)

substituent: molecule, product, bond dissociation enthalpy (kJ/mol)
bromo: O=C(O)c1cccc(CCBr)c1, O=C(O)c1c[c]ccc1 + [CH2]CBr, 423.0
methylthio: CSCCc1cccc(C(=O)O)c1, [CH2]CSC + O=C(O)c1c[c]ccc1, 430.3
chloro: O=C(O)c1cccc(CCCl)c1, O=C(O)c1c[c]ccc1 + [CH2]CCl, 430.6
tert-butyl: CC(C)(C)CCc1cccc(C(=O)O)c1, [CH2]CC(C)(C)C + O=C(O)c1c[c]ccc1, 430.8
dimethylamino: CN(C)CCc1cccc(C(=O)O)c1, [CH2]CN(C)C + O=C(O)c1c[c]ccc1, 431.1
mercapto: O=C(O)c1cccc(CCS)c1, O=C(O)c1c[c]ccc1 + [CH2]CS, 431.2
methylsulfonyl: CS(=O)(=O)CCc1cccc(C(=O)O)c1, [CH2]CS(C)(=O)=O + O=C(O)c1c[c]ccc1, 432.3
ethyl: CCCCc1cccc(C(=O)O)c1, [CH2]CCC + O=C(O)c1c[c]ccc1, 432.4
methyl: CCCc1cccc(C(=O)O)c1, [CH2]CC + O=C(O)c1c[c]ccc1, 432.7
cyclopropyl: O=C(O)c1cccc(CCC2CC2)c1, O=C(O)c1c[c]ccc1 + [CH2]CC1CC1, 434.0
fluoro: O=C(O)c1cccc(CCF)c1, O=C(O)c1c[c]ccc1 + [CH2]CF, 434.8
acetyl: CC(=O)CCc1cccc(C(=O)O)c1, [CH2]CC(C)=O + O=C(O)c1c[c]ccc1, 435.1
methoxycarbonyl: COC(=O)CCc1cccc(C(=O)O)c1, [CH2]CC(=O)OC + O=C(O)c1c[c]ccc1, 435.1
methoxy: COCCc1cccc(C(=O)O)c1, [CH2]COC + O=C(O)c1c[c]ccc1, 436.1
cyano: N#CCCc1cccc(C(=O)O)c1, [CH2]CC#N + O=C(O)c1c[c]ccc1, 436.6
hydroxy: O=C(O)c1cccc(CCO)c1, O=C(O)c1c[c]ccc1 + [CH2]CO, 436.7
benzyl: O=C(O)c1cccc(CCCc2ccccc2)c1, O=C(O)c1c[c]ccc1 + [CH2]CCc1ccccc1, 437.1
nitro: O=C(O)c1cccc(CC[N+](=O)[O-])c1, O=C(O)c1c[c]ccc1 + [CH2]C[N+](=O)[O-], 437.8
phenyl: O=C(O)c1cccc(CCc2ccccc2)c1, O=C(O)c1c[c]ccc1 + [CH2]Cc1ccccc1, 438.7
acetamido: CC(=O)NCCc1cccc(C(=O)O)c1, [CH2]CNC(C)=O + O=C(O)c1c[c]ccc1, 440.0